A relaxed molecule, calculated positions (pm). Atoms in the order of the SMILES, hydrogens last

# CN(C)[C@@H]1CC[C@@H](CF)C1=O

{"atoms": ["C", "N", "C", "C", "C", "C", "C", "C", "F", "C", "O", "H", "H", "H", "H", "H", "H", "H", "H", "H", "H", "H", "H", "H", "H"],
 "positions": [[-12.1, 265.1, 97.9], [28.8, 179.7, -12.6], [-21.6, 236.4, -137.1], [-18.4, 44.0, 5.8], [11.4, -17.9, 142.5], [-4.5, -168.4, 118.8], [61.8, -190.6, -16.9], [11.2, -306.5, -98.8], [-126.2, -294.1, -116.4], [44.2, -57.5, -90.3], [77.3, -39.5, -204.6], [22.5, 366.4, 78.2], [-121.6, 268.1, 110.0], [32.3, 231.6, 191.2], [8.6, 175.0, -221.1], [19.5, 336.4, -149.6], [-131.6, 244.1, -136.1], [-127.9, 36.5, -11.1], [114.5, 5.6, 169.9], [-54.3, 18.9, 221.0], [40.0, -228.3, 197.9], [-110.3, -193.9, 112.1], [169.9, -203.3, -4.6], [29.3, -401.7, -48.9], [57.3, -306.3, -197.5]]}